**Calculated geometry (isolated molecules, Å, at the energy minimum)**

27
C10H10N6O
C 0.0463 -0.4974 0.1289
H 3.4810 4.6437 1.2867
N 0.4657 2.0794 -2.6137
N -2.7081 -2.6939 -0.5633
C -3.3221 -3.8035 -0.1561
H -0.2336 -2.7930 1.7105
H 2.5570 4.5351 -0.8236
C 0.0917 0.9798 -1.9672
H 3.6431 2.8914 1.1013
H -3.3520 -5.4551 1.2262
C 0.4296 0.7350 -0.6323
H 1.4902 1.5188 1.0421
H -4.2141 -4.0928 -0.6943
H 2.2315 3.5806 1.9193
C 2.9353 3.7242 1.0996
O 0.6495 -0.8347 1.1290
C -2.8450 -4.5559 0.9063
C -1.6134 -2.3439 0.1048
N -1.0214 -1.1777 -0.3845
H -1.5224 -0.7803 -1.1627
C 1.1879 1.6789 0.0183
N 2.2388 3.8529 -0.1582
H -0.4615 0.2736 -2.5708
N -1.7448 -4.2030 1.5735
C -1.1209 -3.0962 1.1812
C 1.5346 2.8290 -0.7084
N 1.1773 3.0047 -1.9925
SMILES: CNc1cc(C(=O)Nc2cnccn2)cnn1

31
C12H17NO
C 0.3102 -0.0920 -0.1157
C 0.9340 3.5522 1.8595
C -1.4790 -1.2290 -1.4715
H -0.8063 -1.0575 -3.3985
H 1.4942 2.0360 0.4502
C -1.1342 3.2131 3.0241
H -1.8720 3.5384 3.7440
H 0.1489 4.9171 3.3173
H 0.4465 0.6155 -0.9371
C 1.8808 -2.9636 -0.7659
H 1.8181 4.1424 1.6627
C -0.2011 -1.4118 -0.6564
C -0.3816 1.5878 1.4133
H -2.1992 -0.6735 -0.8727
C 0.8850 -2.0812 -1.4607
H 1.7596 -3.1007 0.2989
H 1.1548 -3.9691 -2.6146
C 0.7543 2.3547 1.1671
N -1.2123 -0.4623 -2.6894
H -2.1993 1.4089 2.5198
C 0.8359 -3.5685 -1.6649
H 2.9031 -2.9565 -1.1111
H -0.4385 -2.0529 0.1987
H 0.0253 -4.1053 -1.1937
C 0.0000 3.9884 2.7862
C -1.3272 2.0226 2.3446
O -0.6544 0.4047 0.8030
H 1.2655 -0.2403 0.3959
H 1.2687 -1.4973 -2.2877
H -1.9058 -2.2178 -1.6719
H -2.0739 -0.1024 -3.0737
SMILES: NC[C@H](COc1ccccc1)C1CC1

21
C6H10BClO3
H -1.1738 0.1392 -0.8696
H 2.0929 -3.1478 -0.1012
H -0.1520 -2.0561 -0.6429
O 0.4936 2.7000 -1.8976
C -2.1218 0.3110 1.6149
B 0.4157 1.3515 -1.7941
C -0.2769 0.6707 -0.5299
H -1.8026 2.3860 1.8568
O 0.9070 0.5473 -2.7690
H 0.0921 3.1110 -1.1256
H 1.3779 0.1563 0.8259
C -1.5671 1.4832 1.3120
O -0.6696 1.7549 0.3260
C 0.6317 -0.2892 0.1751
C 0.6023 -1.6081 -0.0053
H 1.2802 1.0500 -3.4959
H -2.8312 0.2833 2.4263
Cl 0.7196 -3.6920 1.7106
H 2.2947 -2.0043 1.2421
C 1.5727 -2.5353 0.6295
H -1.8855 -0.6116 1.1117
SMILES: C=CO[C@H](/C=C/CCl)B(O)O

21
C6H10BClO3
H -2.8499 -0.4294 -0.9488
H 1.0557 2.8511 -2.6180
H -1.8278 -0.7993 2.8583
C 0.4011 -0.0744 -0.1417
Cl -0.2848 0.3395 4.2011
H 1.3518 -1.9264 0.5253
H -1.0745 0.5369 1.9902
C 0.6642 -1.1598 0.8609
H 0.3020 0.8898 0.3645
H -0.1040 2.1577 -1.3586
B -0.9125 -0.4264 -0.9730
H 0.0509 -1.1506 -2.4793
H 0.3672 -2.1093 2.6948
H 2.5739 0.9925 -2.3807
C 1.6635 1.0464 -1.8011
O 1.5572 -0.0386 -0.9952
C 0.1041 -1.2676 2.0672
O -0.8544 -1.0498 -2.1754
C 0.8124 2.0666 -1.9203
C -0.8827 -0.3115 2.6369
O -2.1133 -0.1376 -0.4068
SMILES: C=CO[C@H](/C=C\CCl)B(O)O

26
C10H13ClS2
C 0.5906 -1.0244 1.4550
H 1.5327 -1.3260 1.8944
H 0.3685 2.5349 -1.5979
H 0.9079 -0.0420 3.9390
H 0.3046 1.0209 -0.6864
C 0.5377 1.4585 -1.6533
H 2.2385 1.6765 -2.9699
H -0.5000 1.0236 3.9239
Cl 3.0800 1.7134 -0.7724
H -2.7496 0.0483 -0.1348
H 2.1178 0.0931 -2.1737
C -1.4336 -1.7655 -1.6574
H -1.2955 -2.8464 -1.7227
H -2.4683 -1.5293 -1.8956
C 0.1645 -1.6137 0.2747
H 0.9700 1.4863 3.0710
S -0.3703 -1.1217 -3.0011
C 0.3258 0.6435 3.3256
C -1.0391 -1.2289 -0.3192
C 1.9607 1.1608 -2.0561
S -0.6564 0.8875 -2.9020
C -1.8145 -0.2623 0.3128
C -1.3848 0.3257 1.5000
H 0.7820 -2.3613 -0.2075
C -0.1715 -0.0338 2.0805
H -1.9977 1.0823 1.9731
SMILES: Cc1ccc(CSSCCCl)cc1